**Computed vibrations (isolated molecules, harmonic)**

CN(Cc1nn[nH]n1)C(=O)[C@@H](Cl)N/C=N\O, C6H10ClN7O2:

Frequencies (harmonic, cm-1): 24, 38, 48, 55, 74, 91, 102, 111, 118, 182, 192, 242, 288, 318, 338, 356, 370, 410, 440, 484, 561, 588, 612, 651, 662, 716, 740, 756, 775, 827, 865, 900, 923, 954, 1007, 1040, 1064, 1127, 1141, 1161, 1192, 1198, 1218, 1249, 1260, 1299, 1311, 1316, 1334, 1376, 1386, 1405, 1442, 1473, 1488, 1506, 1511, 1521, 1542, 1548, 1732, 1744, 3038, 3086, 3103, 3143, 3150, 3179, 3216, 3586, 3655, 3864
Zero-point energy: 122.1 kcal/mol
Entropy at 298.15 K (vibrations below 60 cm^-1 counted as 60): 546.9 J/(mol K)
Rotational constants (GHz): 0.681, 0.280, 0.244

CN(Cc1nn[nH]n1)C(=O)Oc1cccc2c1NCOC2, C12H14N6O3:

Frequencies (harmonic, cm-1): 19, 33, 52, 56, 69, 81, 104, 113, 122, 163, 200, 223, 240, 278, 313, 334, 361, 369, 408, 441, 448, 502, 514, 535, 557, 589, 606, 623, 660, 702, 711, 736, 738, 750, 768, 779, 817, 857, 874, 915, 957, 965, 970, 997, 1028, 1036, 1059, 1070, 1070, 1107, 1109, 1147, 1155, 1162, 1164, 1181, 1192, 1237, 1259, 1263, 1265, 1277, 1300, 1313, 1332, 1354, 1376, 1380, 1389, 1431, 1447, 1454, 1482, 1485, 1493, 1498, 1508, 1515, 1522, 1531, 1544, 1548, 1640, 1667, 1802, 2982, 3000, 3027, 3080, 3093, 3105, 3139, 3161, 3170, 3177, 3198, 3213, 3526, 3656
Zero-point energy: 172.8 kcal/mol
Entropy at 298.15 K (vibrations below 60 cm^-1 counted as 60): 577.3 J/(mol K)
Rotational constants (GHz): 0.516, 0.228, 0.178

CN(Cc1nnno1)[C@@H]1CS[C@@H](S(C)(=O)=O)N[C@H]1CO, C9H17N5O4S2:

Frequencies (harmonic, cm-1): 22, 31, 50, 59, 69, 91, 116, 134, 159, 171, 176, 186, 218, 228, 234, 249, 269, 274, 284, 316, 352, 362, 393, 408, 472, 491, 498, 520, 537, 587, 601, 638, 665, 671, 683, 698, 711, 760, 762, 800, 830, 871, 900, 925, 971, 976, 982, 986, 1020, 1042, 1074, 1078, 1090, 1116, 1133, 1145, 1156, 1159, 1175, 1177, 1209, 1223, 1237, 1248, 1279, 1288, 1301, 1314, 1348, 1351, 1366, 1373, 1382, 1389, 1420, 1426, 1445, 1456, 1459, 1465, 1473, 1477, 1482, 1501, 1516, 1528, 1529, 1581, 2978, 3002, 3026, 3041, 3063, 3069, 3071, 3075, 3098, 3100, 3121, 3128, 3137, 3168, 3183, 3480, 3646
Zero-point energy: 183.3 kcal/mol
Entropy at 298.15 K (vibrations below 60 cm^-1 counted as 60): 609.8 J/(mol K)
Rotational constants (GHz): 0.415, 0.218, 0.163

CN(Cc1nnns1)[C@@]1(C(=O)Nc2cn[nH]c2)CCON1, C10H14N8O2S:

Frequencies (harmonic, cm-1): 23, 36, 43, 55, 55, 64, 90, 113, 139, 174, 192, 211, 236, 263, 274, 287, 322, 358, 368, 379, 421, 449, 512, 521, 558, 572, 617, 642, 659, 673, 689, 705, 714, 731, 772, 787, 813, 826, 836, 865, 878, 912, 937, 941, 944, 965, 978, 1011, 1025, 1030, 1060, 1063, 1086, 1104, 1116, 1150, 1157, 1159, 1188, 1213, 1237, 1244, 1258, 1271, 1279, 1302, 1319, 1334, 1356, 1372, 1386, 1399, 1434, 1456, 1458, 1466, 1491, 1493, 1495, 1512, 1517, 1527, 1592, 1643, 1724, 3014, 3027, 3029, 3092, 3094, 3098, 3121, 3148, 3163, 3254, 3306, 3411, 3519, 3695
Zero-point energy: 169.4 kcal/mol
Entropy at 298.15 K (vibrations below 60 cm^-1 counted as 60): 592.5 J/(mol K)
Rotational constants (GHz): 0.293, 0.276, 0.156

CN(Cc1nnsn1)c1ccnnc1CCc1ccccc1, C15H16N6S:

Frequencies (harmonic, cm-1): 14, 35, 45, 53, 61, 68, 102, 112, 116, 162, 194, 216, 256, 280, 289, 324, 331, 346, 361, 382, 413, 455, 498, 530, 542, 548, 594, 599, 628, 636, 652, 684, 714, 714, 742, 769, 791, 800, 838, 845, 860, 862, 878, 884, 929, 966, 978, 989, 1003, 1005, 1018, 1019, 1030, 1032, 1049, 1074, 1100, 1125, 1146, 1152, 1159, 1173, 1193, 1199, 1220, 1230, 1233, 1239, 1275, 1292, 1303, 1311, 1333, 1361, 1378, 1397, 1410, 1417, 1460, 1478, 1483, 1486, 1501, 1503, 1510, 1516, 1521, 1533, 1592, 1617, 1631, 1653, 2979, 3004, 3041, 3068, 3092, 3092, 3120, 3128, 3140, 3162, 3170, 3184, 3187, 3193, 3205, 3215
Zero-point energy: 187.9 kcal/mol
Entropy at 298.15 K (vibrations below 60 cm^-1 counted as 60): 594.7 J/(mol K)
Rotational constants (GHz): 0.412, 0.208, 0.151

CN(N)[C@@H]1[C@@H](C(=O)O)[C@H](CN)CC[C@H]1C(C)(C)CCO, C14H29N3O3:

Frequencies (harmonic, cm-1): 43, 46, 66, 75, 94, 130, 133, 137, 145, 169, 176, 185, 193, 213, 238, 241, 246, 256, 263, 273, 279, 300, 307, 319, 323, 361, 378, 400, 422, 438, 462, 465, 489, 503, 516, 535, 553, 584, 619, 640, 759, 790, 799, 825, 829, 863, 877, 906, 940, 952, 954, 959, 977, 998, 1003, 1031, 1036, 1044, 1060, 1070, 1074, 1092, 1100, 1117, 1126, 1137, 1154, 1158, 1162, 1175, 1189, 1199, 1224, 1245, 1254, 1267, 1283, 1299, 1314, 1324, 1328, 1330, 1338, 1340, 1346, 1353, 1361, 1371, 1386, 1394, 1396, 1402, 1404, 1406, 1416, 1432, 1432, 1459, 1483, 1485, 1490, 1496, 1501, 1506, 1513, 1514, 1526, 1532, 1535, 1658, 1678, 1802, 2977, 2996, 3005, 3008, 3014, 3018, 3021, 3025, 3027, 3030, 3050, 3056, 3057, 3064, 3065, 3074, 3094, 3098, 3106, 3112, 3116, 3119, 3145, 3414, 3508, 3537, 3597, 3772, 3840
Zero-point energy: 276.4 kcal/mol
Entropy at 298.15 K (vibrations below 60 cm^-1 counted as 60): 637.1 J/(mol K)
Rotational constants (GHz): 0.525, 0.230, 0.184